Enthalpies of isomers of C6H8O3, computed (isolated molecules, 298.15 K, ±1.7 kJ/mol):

isomer: enthalpy above the lowest of these (kJ/mol)
C=C(C)C(=O)C(=O)OC: 0
COC(=O)C(=O)C1CC1: 27
OCc1ccc(CO)o1: 31
C#CCOC(=O)[C@@H](C)O: 99
COc1ccc(OC)o1: 100
C#C[C@@H](O)C(=O)OCC: 104
CC#C[C@@H](O)C(=O)CO: 130
C#CC[C@@H](O)C(=O)CO: 132